A molecule relaxed and distorted, calculated positions (Å). Atoms in the order of the SMILES, hydrogens last

CC(O)(O)[SiH3]:

Relaxed:
atom  x (Å)   y (Å)   z (Å)
C1    0.961   0.977   0.523
C2    -0.157  0.261   -0.203
O3    0.119   0.427   -1.588
O4    -1.419  0.818   0.112
Si5   -0.286  -1.590  0.230
H6    0.812   0.916   1.599
H7    0.966   2.027   0.222
H8    1.926   0.546   0.267
H9    -0.611  0.038   -2.077
H10   -1.364  1.767   -0.045
H11   -1.307  -2.187  -0.655
H12   1.023   -2.221  -0.028
H13   -0.661  -1.777  1.644

1969 meV higher:
atom  x (Å)   y (Å)   z (Å)
C1    0.933   0.874   0.535
C2    -0.171  0.244   -0.176
O3    0.183   0.438   -1.603
O4    -1.330  0.786   0.059
Si5   -0.245  -1.591  0.354
H6    0.810   0.750   1.587
H7    0.978   2.197   0.167
H8    1.923   0.425   0.210
H9    -0.705  0.101   -2.161
H10   -1.390  1.682   -0.048
H11   -1.247  -2.196  -0.695
H12   0.961   -2.141  0.015
H13   -0.732  -1.823  1.663